Enthalpies of isomers of C7H6F3NO, calculated (gas phase, 298.15 K, machine-learned potential, ±0.9 kJ/mol)

isomer	ΔH relative to the lowest isomer listed (kJ/mol)
C=C(/C=C/CC#N)OC(F)(F)F	0
C=C(/C=C\CC#N)OC(F)(F)F	15